Geometry (computed, isolated molecules, Å, at the energy minimum)

**C=CC/N=C(/CC1CC1)OC, C9H15NO**

26
C=CC/N=C(/CC1CC1)OC C9H15NO
C -3.62 -0.12 0.12
C -3.24 0.87 -0.69
C -1.83 1.19 -1.05
N -0.89 0.28 -0.43
C 0.34 0.46 -0.65
C 1.39 -0.45 -0.07
C 0.82 -1.50 0.83
C 1.72 -2.15 1.84
C 0.64 -1.20 2.28
O 0.75 1.49 -1.45
C 2.14 1.70 -1.67
H -2.88 -0.77 0.58
H -4.67 -0.30 0.33
H -3.99 1.51 -1.14
H -1.72 1.18 -2.14
H -1.61 2.22 -0.75
H 2.12 0.15 0.49
H 1.95 -0.91 -0.89
H 0.06 -2.12 0.38
H 1.59 -3.20 2.04
H 2.74 -1.81 1.89
H -0.23 -1.61 2.78
H 0.94 -0.22 2.63
H 2.61 0.84 -2.14
H 2.20 2.55 -2.35
H 2.66 1.94 -0.75

Rotational constants (GHz): 1.162, 0.794, 0.493

**C=CC/N=C(\CC1CC1)OC, C9H15NO**

26
C=CC/N=C(\CC1CC1)OC C9H15NO
C -1.08 1.74 -1.91
C 0.22 2.00 -1.83
C 1.05 1.86 -0.59
N 0.26 1.55 0.58
C 0.31 0.39 1.08
C 1.10 -0.82 0.63
C 0.45 -1.48 -0.55
C 0.63 -2.96 -0.74
C -0.70 -2.41 -0.31
O -0.44 0.08 2.16
C -1.29 1.12 2.64
H -1.62 1.86 -2.84
H -1.64 1.41 -1.05
H 0.76 2.34 -2.71
H 1.55 2.82 -0.40
H 1.85 1.13 -0.79
H 1.15 -1.52 1.47
H 2.12 -0.52 0.39
H 0.40 -0.88 -1.45
H 1.22 -3.49 -0.01
H 0.72 -3.34 -1.75
H -1.51 -2.42 -1.03
H -1.00 -2.57 0.71
H -0.70 1.98 2.95
H -1.82 0.69 3.48
H -1.98 1.43 1.86

Rotational constants (GHz): 1.155, 0.912, 0.639

**NC(=O)[C@@H]1CNCC[C@H]1Cl, C6H11ClN2O**

21
NC(=O)[C@@H]1CNCC[C@H]1Cl C6H11ClN2O
N 1.30 -2.83 0.17
C 0.36 -2.01 -0.36
O -0.45 -2.39 -1.19
C 0.32 -0.60 0.19
C -1.05 -0.32 0.79
N -1.10 1.05 1.27
C -0.97 2.00 0.17
C 0.41 1.83 -0.46
C 0.57 0.40 -0.94
Cl 2.23 0.17 -1.60
H 1.43 -3.72 -0.27
H 2.09 -2.43 0.65
H 1.08 -0.45 0.96
H -1.81 -0.53 0.02
H -1.22 -1.00 1.63
H -1.97 1.21 1.76
H -1.74 1.85 -0.60
H -1.08 3.01 0.56
H 0.53 2.51 -1.30
H 1.17 2.05 0.28
H -0.10 0.18 -1.76

Rotational constants (GHz): 1.407, 1.029, 0.684

**O=[N+]([O-])c1cc2ncc(OC(F)(F)F)cc2nn1, C8H3F3N4O3**

21
O=[N+]([O-])c1cc2ncc(OC(F)(F)F)cc2nn1 C8H3F3N4O3
O -2.29 -4.40 0.74
N -2.16 -3.53 1.59
O -2.57 -3.58 2.73
C -1.44 -2.30 1.16
C -0.99 -2.22 -0.13
C -0.33 -1.03 -0.45
N 0.17 -0.84 -1.71
C 0.77 0.30 -1.93
C 0.92 1.33 -0.96
O 1.58 2.43 -1.45
C 1.82 3.49 -0.63
F 2.46 4.39 -1.34
F 2.57 3.15 0.41
F 0.70 4.02 -0.17
C 0.44 1.16 0.30
C -0.21 -0.07 0.57
N -0.70 -0.26 1.83
N -1.31 -1.37 2.11
H -1.13 -3.01 -0.85
H 1.17 0.47 -2.92
H 0.52 1.89 1.10

Rotational constants (GHz): 1.440, 0.177, 0.162